# Bonds broken and formed, computed (gas phase, 298.15 K, bond dissociation enthalpies in kJ/mol, ±3 kJ/mol)

CC(=O)Nc1ccc(-c2ccc(C)cc2)cc1 + hydrogen ([H][H]) → methane (C) + Cc1ccc(-c2ccc(NC=O)cc2)cc1; broken C-C in CC(=O)Nc1ccc(-c2ccc(C)cc2)cc1 367, H-H in hydrogen ([H][H]) 435; formed C-H in methane (C) 438, C-H in Cc1ccc(-c2ccc(NC=O)cc2)cc1 393; ΔH 802 - 831 = -29 kJ/mol

O=C(O)C1COC(C(F)(F)F)C1 + ammonia (N) → NC1COC(C(F)(F)F)C1 + formic acid (O=CO); broken C-C in O=C(O)C1COC(C(F)(F)F)C1 380, N-H in ammonia (N) 449; formed C-N in NC1COC(C(F)(F)F)C1 357, C-H in formic acid (O=CO) 412; ΔH 829 - 769 = 60 kJ/mol

O=C1C(c2ccc([N+](=O)[O-])cc2)CCC1C1CC1 + chlorine (ClCl) → O=C1C(Cl)CCC1C1CC1 + O=[N+]([O-])c1ccc(Cl)cc1; broken C-C in O=C1C(c2ccc([N+](=O)[O-])cc2)CCC1C1CC1 396, Cl-Cl in chlorine (ClCl) 242; formed C-Cl in O=C1C(Cl)CCC1C1CC1 310, C-Cl in O=[N+]([O-])c1ccc(Cl)cc1 404; ΔH 638 - 714 = -76 kJ/mol